Calculated bond strengths of CC(=O)C1=CCCC1 (gas phase, 298.15 K, from a machine-learned potential, ±0.5 kcal/mol)

bond	radicals formed	bond dissociation enthalpy (kcal/mol)
C-C	[CH3] + O=[C]C1=CCCC1	84.8
C-C	C[C]=O + [C]1=CCCC1	100.9
C-H	[CH2]C(=O)C1=CCCC1 + [H]	96.6
C-H	CC(=O)C1=[C]CCC1 + [H]	113.4
C-H	CC(=O)C1=C[CH]CC1 + [H]	80.2
C-H	CC(=O)C1=CC[CH]C1 + [H]	96.8
C-H	CC(=O)C1=CCC[CH]1 + [H]	86.8